Calculated reaction thermochemistry (gas phase, 298.15 K, machine-learned potential, ±3 kJ/mol):

reaction: heat of reaction (kJ/mol) | ΔG (kJ/mol) | log10 K
N#CCNC(=S)NCCO -> C=CNC(=S)NCC#N + O: 37 | -12 | 2.1
N#CCNC(=S)NCCO + O -> NC(=O)CNC(=S)NCCO: -105 | -50 | 8.8
N#CCNC(=S)NCCO -> N#CCNC(=S)NCC=O + [H][H]: 79 | 42 | -7.3
N#CCNC(=S)NCCO + C -> CCNC(=S)NCC#N + CO: 34 | 20 | -3.5
COC(=O)C(N)CCF + O -> CO + NC(CCF)C(=O)O: 22 | 20 | -3.5
COC(=O)C(N)CCF + ClCl -> COC(=O)C(N)(Cl)CCF + Cl: -132 | -127 | 22.2
COC(=O)C(N)CCF + C -> CCF + COC(=O)C(C)N: 11 | 2 | -0.4
COC(=O)C(N)CCF + ClCl -> NC(CCF)C(=O)OCCl + Cl: -115 | -111 | 19.4